## Isomers of C8H16O, calculated (gas phase, 298.15 K, ±0.008 eV)

| isomer | relative enthalpy (eV) |
| --- | --- |
| CC(C)(C)/C=C/CCO | 0.000 |
| CC(C)(C)/C=C\CCO | 0.185 |